Geometry and vibrations (computed, isolated molecules, Å, at the energy minimum):

CC#CN[C@H](C(=O)O)c1ccccc1, C11H11NO2:

25
C11H11NO2
H -1.39 -1.02 -1.32
C -0.35 -1.15 -1.00
O 1.29 -2.65 -1.91
H 0.56 -2.49 0.27
C 0.26 0.22 -0.77
N -0.33 -2.02 0.16
C -1.99 -0.48 3.49
C 2.17 1.61 -0.27
C -0.55 1.36 -0.78
H -2.95 -0.94 3.70
C 0.41 -1.85 -2.10
C 1.62 0.36 -0.52
H 1.78 3.72 -0.09
C -1.37 -1.04 2.29
H 2.26 -0.52 -0.51
C -0.01 2.61 -0.53
C -0.85 -1.51 1.31
O 0.02 -1.45 -3.32
H 0.59 -1.90 -3.95
H -1.34 -0.64 4.35
C 1.35 2.74 -0.28
H -0.65 3.48 -0.53
H -1.61 1.25 -0.97
H -2.13 0.59 3.38
H 3.22 1.71 -0.08

Frequencies (harmonic, cm-1): 17, 21, 34, 57, 76, 104, 160, 194, 212, 259, 303, 340, 403, 406, 411, 483, 492, 589, 622, 635, 644, 652, 710, 740, 778, 812, 859, 868, 928, 981, 990, 1008, 1019, 1050, 1055, 1061, 1098, 1122, 1173, 1176, 1202, 1226, 1270, 1282, 1296, 1344, 1373, 1408, 1423, 1480, 1492, 1492, 1498, 1532, 1636, 1652, 1813, 2336, 3043, 3083, 3113, 3117, 3173, 3177, 3188, 3199, 3209, 3559, 3769
Zero-point energy: 520 kJ/mol
Entropy at 298.15 K (vibrations below 60 cm^-1 counted as 60): 496.0 J/(mol K)
Rotational constants (GHz): 0.715, 0.611, 0.393

CN(C)COc1cccc(-c2ccccc2)c1, C15H17NO:

34
C15H17NO
C 1.93 3.40 -2.08
C 3.15 3.20 -2.71
H -3.83 0.20 2.46
C 0.75 -0.16 -1.57
H -1.72 0.69 1.59
H 1.57 4.40 -1.88
O -1.37 -1.31 1.22
H -0.25 0.01 2.35
C 0.07 -0.14 -0.35
H 1.14 -1.28 -3.36
C -1.30 -0.18 2.10
C -1.45 -1.49 4.10
H -1.57 -2.48 3.63
C 1.15 2.31 -1.71
H 3.16 -0.19 -2.80
C -3.45 -0.62 3.07
C -0.13 -2.36 -2.01
H -1.40 -3.19 -0.47
H -3.67 -1.56 2.56
H -0.39 -1.30 4.25
C 3.58 1.91 -2.98
C -0.70 -1.24 0.04
H 0.19 2.47 -1.24
C 1.57 1.00 -1.97
C 2.80 0.82 -2.61
N -2.02 -0.43 3.29
C 0.64 -1.28 -2.40
C -0.80 -2.35 -0.79
H -3.96 -0.61 4.03
H 4.53 1.75 -3.47
H -0.23 -3.22 -2.65
H -1.94 -1.51 5.07
H 0.18 0.72 0.29
H 3.75 4.05 -3.00

Frequencies (harmonic, cm-1): 30, 40, 60, 62, 99, 136, 157, 182, 232, 248, 250, 270, 306, 362, 386, 413, 432, 456, 463, 492, 539, 618, 621, 629, 638, 709, 711, 741, 771, 805, 860, 867, 872, 902, 916, 937, 985, 989, 990, 1005, 1014, 1018, 1047, 1063, 1074, 1078, 1101, 1108, 1116, 1124, 1173, 1179, 1191, 1201, 1235, 1245, 1291, 1312, 1336, 1347, 1356, 1364, 1369, 1418, 1445, 1454, 1471, 1488, 1488, 1502, 1514, 1519, 1523, 1530, 1543, 1622, 1641, 1646, 1654, 2994, 2998, 3024, 3082, 3083, 3084, 3124, 3125, 3176, 3180, 3184, 3190, 3197, 3200, 3208, 3209, 3214
Zero-point energy: 755 kJ/mol
Entropy at 298.15 K (vibrations below 60 cm^-1 counted as 60): 523.2 J/(mol K)
Rotational constants (GHz): 0.905, 0.218, 0.186

O=Cc1ccncc1COc1cc[nH]n1, C10H9N3O2:

24
C10H9N3O2
H 0.96 -1.94 3.27
C 0.04 0.62 -1.85
C -1.39 0.85 -2.21
C -1.11 -2.10 2.81
H -0.72 2.54 0.11
H 2.36 0.96 0.57
H -2.93 -1.36 1.82
C -0.25 1.63 0.47
H 2.89 -0.63 -3.17
H -2.00 1.36 -1.45
O -1.86 0.51 -3.26
C 0.57 0.98 -0.61
N 0.13 -1.58 2.83
N 2.74 0.16 -1.28
O -1.34 0.80 0.89
H 0.49 -0.26 -3.76
C 2.21 -0.18 -2.46
C -0.99 -0.25 1.65
C -1.89 -1.27 2.05
C 0.88 0.03 -2.79
H -1.34 -3.02 3.33
H 0.38 1.87 1.32
N 0.23 -0.43 2.12
C 1.92 0.72 -0.39

Frequencies (harmonic, cm-1): 25, 40, 59, 99, 127, 172, 215, 243, 285, 340, 362, 426, 432, 471, 495, 536, 632, 649, 671, 694, 710, 756, 759, 821, 852, 864, 872, 938, 951, 982, 1001, 1016, 1022, 1051, 1067, 1073, 1117, 1175, 1210, 1221, 1254, 1263, 1299, 1314, 1338, 1396, 1424, 1432, 1447, 1499, 1504, 1521, 1531, 1593, 1613, 1639, 1750, 3003, 3072, 3126, 3176, 3182, 3213, 3268, 3292, 3705
Zero-point energy: 480 kJ/mol
Entropy at 298.15 K (vibrations below 60 cm^-1 counted as 60): 466.8 J/(mol K)
Rotational constants (GHz): 0.964, 0.443, 0.362